## Enthalpies of homolysis of C=CCC(=NO)c1ccc(Cl)cc1 (computed, gas phase, 298.15 K, machine-learned potential, ±0.6 kcal/mol)

bond: radicals formed, enthalpy of homolysis (kcal/mol)
C-C: [CH]=C (vinyl radical) + [CH2]C(=NO)c1ccc(Cl)cc1, 88.1
C-C: [CH2]C=C (allyl radical) + ON=[C]c1ccc(Cl)cc1, 80.2
N-O: C=CCC(=[N])c1ccc(Cl)cc1 + [OH] (hydroxyl radical), 63.1
C-C: C=CC[C]=NO + Clc1cc[c]cc1, 111.5
C-Cl: C=CCC(=NO)c1cc[c]cc1 + [Cl] (chlorine atom), 97.2
C-H: [CH]=CCC(=NO)c1ccc(Cl)cc1 + [H] (hydrogen atom), 111.1
C-H: C=[C]CC(=NO)c1ccc(Cl)cc1 + [H] (hydrogen atom), 108.0
C-H: C=C[CH]C(=NO)c1ccc(Cl)cc1 + [H] (hydrogen atom), 83.2
O-H: C=CCC(=N[O])c1ccc(Cl)cc1 + [H] (hydrogen atom), 84.0
C-H: C=CCC(=NO)c1[c]cc(Cl)cc1 + [H] (hydrogen atom), 112.2
C-H: C=CCC(=NO)c1c[c]c(Cl)cc1 + [H] (hydrogen atom), 114.4